Geometry, computed (gas phase, Å, at the energy minimum):

17
C4H9NO2S
C 0.734 0.315 2.881
C -0.197 -0.180 2.068
H -1.460 0.615 0.538
H 1.385 1.119 2.562
H 0.896 -1.155 -0.290
O -0.099 -1.486 -2.828
H 1.299 0.555 -2.979
O -1.769 0.204 -2.069
H -0.834 -0.985 2.417
H -0.784 -1.693 -0.158
S -0.465 -0.376 -2.008
C -0.142 -0.828 -0.329
N 0.623 0.832 -2.281
H 0.864 -0.063 3.884
H 0.153 1.692 -2.522
C -0.425 0.292 0.665
H 0.221 1.143 0.450

Structure: C=CCCS(N)(=O)=O

13
C2H7NO2S
O -1.283 -2.027 -0.025
N -1.651 0.378 -0.546
H 1.367 -1.332 0.356
C 0.833 -0.546 -0.177
H 0.853 1.596 -0.429
H -2.090 1.075 0.038
H 0.831 -0.789 -1.238
H -2.309 -0.079 -1.160
O -0.912 -0.292 1.728
H 2.444 0.867 -0.204
H 1.355 1.047 1.176
C 1.403 0.829 0.112
S -0.840 -0.727 0.369

Structure: CCS(N)(=O)=O

14
C2H7NO3S
O -0.502 0.499 -1.153
N 1.782 -1.234 0.002
S 0.503 -0.813 0.932
H -0.370 2.063 0.217
H -0.885 -1.464 -0.833
H -1.699 -0.361 0.313
O 0.117 -1.965 1.683
H 2.125 -2.154 0.236
H -0.681 2.480 -1.486
C -0.908 1.782 -0.686
H 2.498 -0.525 -0.016
C -0.794 -0.535 -0.276
O 0.796 0.438 1.560
H -1.983 1.790 -0.493

Structure: COCS(N)(=O)=O

24
C8H11NO3S
C 0.407 0.408 -2.372
H -0.433 0.580 -3.041
O 2.374 1.789 -1.377
C -1.346 0.025 -0.614
O 1.421 2.478 -3.574
H 0.401 -1.492 3.796
N 0.145 2.926 -1.507
C -0.418 -2.159 3.524
C -0.026 -0.132 -1.044
H 1.128 -0.241 -2.870
H -0.988 -2.414 4.410
H 1.905 -0.889 -0.513
C -0.838 -1.092 1.456
H 0.379 3.103 -0.541
O -1.327 -1.518 2.648
H -2.058 0.529 -1.253
H -0.005 3.770 -2.040
S 1.256 1.968 -2.249
C 0.875 -0.774 -0.204
C 0.481 -1.257 1.042
H -0.014 -3.068 3.076
H 1.206 -1.752 1.670
C -1.753 -0.450 0.619
H -2.772 -0.336 0.957

Structure: COc1ccc(CS(N)(=O)=O)cc1

14
CH6BNO4S
O 1.823 0.088 0.943
C 0.007 0.640 -0.822
O 0.451 -1.877 -0.478
H -1.194 -1.589 1.344
H 1.715 2.448 1.424
O -1.536 -1.209 -1.819
H -2.527 -1.079 0.459
O 1.058 2.301 0.739
H -0.831 1.332 -0.875
N -1.547 -0.940 0.656
H 0.528 0.664 -1.782
B 1.014 1.000 0.358
H 1.692 -0.796 0.575
S -0.651 -0.985 -0.723

Structure: NS(=O)(=O)CB(O)O

13
C2H5NO4S
C -0.133 -0.430 -1.306
H -0.289 -1.617 -2.734
H 1.789 -0.479 -0.329
H 1.081 1.144 -0.514
O -0.200 -1.371 1.514
O -1.286 -0.086 -1.363
C 0.867 0.096 -0.310
H -0.848 1.908 1.464
O 1.218 0.562 2.203
O 0.412 -1.325 -2.135
S 0.234 -0.025 1.359
H -1.767 0.695 0.723
N -1.079 0.927 1.429

Structure: NS(=O)(=O)CC(=O)O